# Computed enthalpies of homolysis of COOCCC(=O)OC (isolated molecules, 298.15 K, some bonds left out, from a machine-learned potential, ±2 kJ/mol)

| bond | radicals formed | enthalpy of homolysis (kJ/mol) |
| --- | --- | --- |
| O-O | C[O] (methoxy radical) + COC(=O)CC[O] | 164.7 |
| C-O | [CH3] (methyl radical) + COC(=O)CCO[O] | 283.3 |
| C-O | CO[O] + [CH2]CC(=O)OC | 289.9 |
| C-O | COOCCC([O])=O + [CH3] (methyl radical) | 368.4 |
| C-C | [CH2]COOC + CO[C]=O | 398.4 |
| C-H | COOC[CH]C(=O)OC + [H] (hydrogen atom) | 402.7 |
| C-H | [CH2]OC(=O)CCOOC + [H] (hydrogen atom) | 416.1 |
| C-O | COOCC[C]=O + C[O] (methoxy radical) | 422.3 |